**Calculated enthalpies of isomers (isolated molecules, 298.15 K)**

C6H9BO3 (±0.2 kcal/mol)

| isomer | relative enthalpy (kcal/mol) |
| --- | --- |
| C#CC/C=C(/O)CB(O)O | 1.0 |
| C#CC/C=C(\O)CB(O)O | 0.0 |

C9H15NO2 (±0.2 kcal/mol)

| isomer | relative enthalpy (kcal/mol) |
| --- | --- |
| COC[C@H]1CCC=C[C@H]1C(N)=O | 0.0 |
| COC[C@H]1CCC=C[C@@H]1C(N)=O | 0.4 |

C10H12O (±0.2 kcal/mol)

| isomer | relative enthalpy (kcal/mol) |
| --- | --- |
| C/C(=C/CO)c1ccccc1 | 0.0 |
| C/C(=C\CO)c1ccccc1 | 0.4 |

C13H23FN6O2S (±1 kcal/mol)

| isomer | relative enthalpy (kcal/mol) |
| --- | --- |
| CN([C@H]1NC[C@H](S[C@H]2CCCCCNC2)N1)[C@@](F)(C#N)[N+](=O)[O-] | 73.7 |
| CC(C)[C@H]1[C@H](S(=O)(=O)c2nnc(F)[nH]2)C[C@@H]2CCN[C@@]21NCN | 0.0 |

C16H21F2N3O3 (±1 kcal/mol)

| isomer | relative enthalpy (kcal/mol) |
| --- | --- |
| C[C@H](c1cnon1)[C@H]1CC[C@@H](OC[C@]2(C#N)CCO2)C[C@H](F)[C@H]1F | 101.5 |
| COC(=O)[C@H]1NCC[C@@H](F)[C@H]1C(=O)Nc1cccc(N(C)CF)c1 | 0.0 |

C15H23FN2 (±0.3 kcal/mol)

| isomer | relative enthalpy (kcal/mol) |
| --- | --- |
| C[C@H](F)[C@@H]1CCCc2cnccc2C[C@@H]1N(C)C | 2.2 |
| C[C@H](F)[C@H]1CCCc2cnccc2C[C@H]1N(C)C | 0.0 |
| C[C@H](F)[C@H]1CCCc2cnccc2C[C@@H]1N(C)C | 2.2 |
| C[C@H](F)[C@@H]1CCCc2cnccc2C[C@H]1N(C)C | 3.9 |